# Effects of one substituent, calculated (isolated molecules, 298.15 K, from a machine-learned potential, ±2 kJ/mol)

## Bond dissociation enthalpy

substituent,molecule,product,bond dissociation enthalpy (kJ/mol)
nitro,O=C(NCC1CC1)NC[N+](=O)[O-],[NH]C(=O)NC[N+](=O)[O-] + [CH2]C1CC1,381
H,CNC(=O)NCC1CC1,CNC([NH])=O + [CH2]C1CC1,367
methylsulfonyl,CS(=O)(=O)CNC(=O)NCC1CC1,CS(=O)(=O)CNC([NH])=O + [CH2]C1CC1,379
phenyl,O=C(NCc1ccccc1)NCC1CC1,[NH]C(=O)NCc1ccccc1 + [CH2]C1CC1,370
tert-butyl,CC(C)(C)CNC(=O)NCC1CC1,CC(C)(C)CNC([NH])=O + [CH2]C1CC1,367
formyl,O=CCNC(=O)NCC1CC1,[NH]C(=O)NCC=O + [CH2]C1CC1,373
methoxycarbonyl,COC(=O)CNC(=O)NCC1CC1,COC(=O)CNC([NH])=O + [CH2]C1CC1,372
cyclopropyl,O=C(NCC1CC1)NCC1CC1,[NH]C(=O)NCC1CC1 + [CH2]C1CC1,365
chloro,O=C(NCCl)NCC1CC1,[NH]C(=O)NCCl + [CH2]C1CC1,377
isopropyl,CC(C)CNC(=O)NCC1CC1,CC(C)CNC([NH])=O + [CH2]C1CC1,366
dimethylamino,CN(C)CNC(=O)NCC1CC1,CN(C)CNC([NH])=O + [CH2]C1CC1,377
carbamoyl,NC(=O)CNC(=O)NCC1CC1,[NH]C(=O)NCC(N)=O + [CH2]C1CC1,373
methylthio,CSCNC(=O)NCC1CC1,CSCNC([NH])=O + [CH2]C1CC1,370
bromo,O=C(NCBr)NCC1CC1,[NH]C(=O)NCBr + [CH2]C1CC1,378
cyano,N#CCNC(=O)NCC1CC1,N#CCNC([NH])=O + [CH2]C1CC1,376
acetyl,CC(=O)CNC(=O)NCC1CC1,CC(=O)CNC([NH])=O + [CH2]C1CC1,372
methoxy,COCNC(=O)NCC1CC1,COCNC([NH])=O + [CH2]C1CC1,375
acetoxy,CC(=O)OCNC(=O)NCC1CC1,CC(=O)OCNC([NH])=O + [CH2]C1CC1,377
mercapto,O=C(NCS)NCC1CC1,[NH]C(=O)NCS + [CH2]C1CC1,373
carboxy,O=C(O)CNC(=O)NCC1CC1,[NH]C(=O)NCC(=O)O + [CH2]C1CC1,371

substituent,molecule,product,bond dissociation enthalpy (kJ/mol)
formyl,O=CCC(O)CO,O=CC[C](O)CO + [H],396
isopropyl,CC(C)CC(O)CO,CC(C)C[C](O)CO + [H],389
cyclopropyl,OCC(O)CC1CC1,OC[C](O)CC1CC1 + [H],395
4-aminophenyl,Nc1ccc(CC(O)CO)cc1,Nc1ccc(C[C](O)CO)cc1 + [H],397
dimethylamino,CN(C)CC(O)CO,CN(C)C[C](O)CO + [H],392
propargyl,C#CCCC(O)CO,C#CCC[C](O)CO + [H],394
carboxy,O=C(O)CC(O)CO,O=C(O)C[C](O)CO + [H],396
hydroxy,OCC(O)CO,OC[C](O)CO + [H],400
difluoromethyl,OCC(O)CC(F)F,OC[C](O)CC(F)F + [H],394
4-cyanophenyl,N#Cc1ccc(CC(O)CO)cc1,N#Cc1ccc(C[C](O)CO)cc1 + [H],394
2-thienyl,OCC(O)Cc1cccs1,OC[C](O)Cc1cccs1 + [H],396
amino,NCC(O)CO,NC[C](O)CO + [H],394
4-methylphenyl,Cc1ccc(CC(O)CO)cc1,Cc1ccc(C[C](O)CO)cc1 + [H],398
hydroxymethyl,OCCC(O)CO,OCC[C](O)CO + [H],391
chloromethyl,OCC(O)CCCl,OC[C](O)CCCl + [H],393
trimethylsilyl,C[Si](C)(C)CC(O)CO,C[Si](C)(C)C[C](O)CO + [H],388
cyclobutyl,OCC(O)CC1CCC1,OC[C](O)CC1CCC1 + [H],394
cyano,N#CCC(O)CO,N#CC[C](O)CO + [H],401
benzyl,OCC(O)CCc1ccccc1,OC[C](O)CCc1ccccc1 + [H],391
methylsulfonyl,CS(=O)(=O)CC(O)CO,CS(=O)(=O)C[C](O)CO + [H],381

## Hydrogenation of the C=C bond with [H][H]

substituent,molecule,product,reaction enthalpy (kJ/mol)
formyl,C=C(C=O)C1CC1,CC(C=O)C1CC1,-110
methoxymethyl,C=C(COC)C1CC1,COCC(C)C1CC1,-125
4-methylphenyl,C=C(c1ccc(C)cc1)C1CC1,Cc1ccc(C(C)C2CC2)cc1,-112
trifluoromethoxy,C=C(OC(F)(F)F)C1CC1,CC(OC(F)(F)F)C1CC1,-132
2-hydroxyethyl,C=C(CCO)C1CC1,CC(CCO)C1CC1,-116
fluoromethyl,C=C(CF)C1CC1,CC(CF)C1CC1,-127
cyclopropyl,C=C(C1CC1)C1CC1,CC(C1CC1)C1CC1,-120
mercapto,C=C(S)C1CC1,CC(S)C1CC1,-120
tert-butyl,C=C(C1CC1)C(C)(C)C,CC(C1CC1)C(C)(C)C,-119
4-methoxyphenyl,C=C(c1ccc(OC)cc1)C1CC1,COc1ccc(C(C)C2CC2)cc1,-114
cyano,C=C(C#N)C1CC1,CC(C#N)C1CC1,-123
methyl,C=C(C)C1CC1,CC(C)C1CC1,-120
methylsulfonyl,C=C(C1CC1)S(C)(=O)=O,CC(C1CC1)S(C)(=O)=O,-133
4-nitrophenyl,C=C(c1ccc([N+](=O)[O-])cc1)C1CC1,CC(c1ccc([N+](=O)[O-])cc1)C1CC1,-114
methylthio,C=C(SC)C1CC1,CSC(C)C1CC1,-118
methoxycarbonyl,C=C(C(=O)OC)C1CC1,COC(=O)C(C)C1CC1,-122
carbamoyl,C=C(C(N)=O)C1CC1,CC(C(N)=O)C1CC1,-120
bromo,C=C(Br)C1CC1,CC(Br)C1CC1,-133
oxiranyl,C=C(C1CC1)C1CO1,CC(C1CC1)C1CO1,-122
carboxymethyl,C=C(CC(=O)O)C1CC1,CC(CC(=O)O)C1CC1,-126